Proton affinities (calculated, gas phase, 298.15 K, machine-learned potential, ±1.9 kJ/mol)

**C#CC1C=COC=C1**

| ion formed | atom | proton affinity (kJ/mol) |
| --- | --- | --- |
| C#CC1C=C[OH+]C=C1 | O | 734 |

**O=[N+]([O-])c1nnco1**

| ion formed | atom | proton affinity (kJ/mol) |
| --- | --- | --- |
| O=[N+]([O-])c1[nH+]nco1 | N | 778 |
| O=[N+]([O-])c1n[nH+]co1 | N | 778 |

**NCCOC=CS**

| ion formed | atom | proton affinity (kJ/mol) |
| --- | --- | --- |
| [NH3+]CCOC=CS | N | 939 |
| NCCOC=C[SH2+] | S | 832 |

**C#CCC(C)(C)C(N)=O**

| ion formed | atom | proton affinity (kJ/mol) |
| --- | --- | --- |
| C#CCC(C)(C)C(N)=[OH+] | O | 908 |